Calculated heats of reaction (gas phase, 298.15 K, ±3 kJ/mol)

reaction: type; reaction enthalpy (kJ/mol); ΔG (kJ/mol)
- COCC(=O)CS(C)(=O)=O + C#N = COCC(O)(C#N)CS(C)(=O)=O: addition of hydrogen cyanide to the carbonyl group; -58; -8
- COCC(=O)C[N+](=O)[O-] + O = COCC(O)(O)C[N+](=O)[O-]: hydration of the carbonyl group; -41; 9
- COCCC(=O)CC1CO1 + CN = CN=C(CCOC)CC1CO1 + O: imine formation with methylamine; 0; 6
- COCCC(=O)Cc1ccc(C(F)(F)F)cc1 + ClCl = COCC(Cl)C(=O)Cc1ccc(C(F)(F)F)cc1 + Cl: chlorination of a saturated carbon; -113; -110
- COOCC(=O)CC=O + NO = COOCC(CC=O)=NO + O: oxime formation; -49; -39
- COP(=O)(CC(=O)CC1CC1)OC + [H][H] = COP(=O)(CC(=O)CC(C)C)OC: opening of the three-membered ring with hydrogen; -158; -123
- COP(=O)(CC(=O)CCc1ccccc1)OC + O[N+](=O)[O-] = COP(=O)(CC(=O)CCc1ccc([N+](=O)[O-])cc1)OC + O: nitration of the aromatic ring with nitric acid; -134; -128
- COP(=O)(CC(=O)CNC(C)=O)OC + C = CC(=O)NCC=O + CCP(=O)(OC)OC: exchange of groups with methane; 52; 36
- COP(=O)(OC)OCC(=O)CBr + Cl = COP(=O)(OC)OCC(=O)CCl + Br: exchange of bromine for chlorine; 11; 10
- COP(=O)(OC)OCC(=O)Cc1ccccc1 + O[N+](=O)[O-] = COP(=O)(OC)OCC(=O)Cc1ccc([N+](=O)[O-])cc1 + O: nitration of the aromatic ring with nitric acid; -129; -122
- COc1ccc(CC(=O)CC2CC2)cc1 + [H][H] = COc1ccc(CC(=O)CC(C)C)cc1: opening of the three-membered ring with hydrogen; -160; -127
- COc1ccc(CC(=O)CCCO)cc1 = COc1ccc(CC(=O)CCC=O)cc1 + [H][H]: loss of hydrogen from the alcohol; 71; 30